**Conformers (calculated, isolated molecules, atoms numbered as in the SMILES, hydrogens last, machine-learned potential, ±0.4 kJ/mol)**

**O=C(NCCOCn1cnnc1)[C@@H]1CCCNCC1**

{"conformer": "1", "shape": "O1-C2-N3-C4 6°; C2-N3-C4-C5 78°; N3-C4-C5-O6 69°; C4-C5-O6-C7 -158°; C5-O6-C7-N8 77°", "relative_energy_kj_per_mol": 0.0}
{"conformer": "2", "shape": "O1-C2-N3-C4 -6°; C2-N3-C4-C5 104°; N3-C4-C5-O6 -77°; C4-C5-O6-C7 132°; C5-O6-C7-N8 -73°", "relative_energy_kj_per_mol": 2.1}
{"conformer": "3", "shape": "O1-C2-N3-C4 2°; C2-N3-C4-C5 74°; N3-C4-C5-O6 178°; C4-C5-O6-C7 166°; C5-O6-C7-N8 65°", "relative_energy_kj_per_mol": 2.8}
{"conformer": "4", "shape": "O1-C2-N3-C4 3°; C2-N3-C4-C5 -80°; N3-C4-C5-O6 -180°; C4-C5-O6-C7 -173°; C5-O6-C7-N8 -68°", "relative_energy_kj_per_mol": 2.8}
{"conformer": "5", "shape": "O1-C2-N3-C4 -2°; C2-N3-C4-C5 79°; N3-C4-C5-O6 179°; C4-C5-O6-C7 173°; C5-O6-C7-N8 66°", "relative_energy_kj_per_mol": 8.0}

**O=C(NCCOc1cnnc2nc[nH]c12)Nc1ccccc1**

{"conformer": "1", "shape": "O1-C2-N3-C4 1°; C2-N3-C4-C5 75°; N3-C4-C5-O6 176°; C4-C5-O6-C7 86°; C5-O6-C7-C8 174°; hydrogen bond N14-H···O1 1.78 Å", "relative_energy_kj_per_mol": 0.0}
{"conformer": "2", "shape": "O1-C2-N3-C4 8°; C2-N3-C4-C5 99°; N3-C4-C5-O6 -63°; C4-C5-O6-C7 99°; C5-O6-C7-C8 48°; hydrogen bond N14-H···O1 2.07 Å", "relative_energy_kj_per_mol": 1.6}
{"conformer": "3", "shape": "O1-C2-N3-C4 12°; C2-N3-C4-C5 94°; N3-C4-C5-O6 -63°; C4-C5-O6-C7 106°; C5-O6-C7-C8 45°; hydrogen bond N14-H···O1 2.11 Å", "relative_energy_kj_per_mol": 2.0}
{"conformer": "4", "shape": "O1-C2-N3-C4 -9°; C2-N3-C4-C5 -61°; N3-C4-C5-O6 -52°; C4-C5-O6-C7 147°; C5-O6-C7-C8 138°; hydrogen bond N14-H···O1 1.82 Å", "relative_energy_kj_per_mol": 4.4}
{"conformer": "5", "shape": "O1-C2-N3-C4 19°; C2-N3-C4-C5 61°; N3-C4-C5-O6 52°; C4-C5-O6-C7 -137°; C5-O6-C7-C8 -148°; hydrogen bond N14-H···O1 1.87 Å", "relative_energy_kj_per_mol": 4.9}

**O=C(NCCc1cccc2ccc3c(c12)NCCC3)c1nnon1**

{"conformer": "1", "shape": "O1-C2-N3-C4 13°; C2-N3-C4-C5 101°; N3-C4-C5-C6 -54°; C4-C5-C6-C7 -92°; O1-C2-C20-N21 170°", "relative_energy_kj_per_mol": 0.0}
{"conformer": "2", "shape": "O1-C2-N3-C4 13°; C2-N3-C4-C5 115°; N3-C4-C5-C6 -57°; C4-C5-C6-C7 -91°; O1-C2-C20-N21 175°", "relative_energy_kj_per_mol": 2.6}
{"conformer": "3", "shape": "O1-C2-N3-C4 11°; C2-N3-C4-C5 82°; N3-C4-C5-C6 43°; C4-C5-C6-C7 84°; O1-C2-C20-N21 -177°; hydrogen bond N16-H···O1 2.15 Å", "relative_energy_kj_per_mol": 5.8}
{"conformer": "4", "shape": "O1-C2-N3-C4 -10°; C2-N3-C4-C5 -70°; N3-C4-C5-C6 -50°; C4-C5-C6-C7 110°; O1-C2-C20-N21 -3°", "relative_energy_kj_per_mol": 9.4}
{"conformer": "5", "shape": "O1-C2-N3-C4 2°; C2-N3-C4-C5 95°; N3-C4-C5-C6 47°; C4-C5-C6-C7 82°; O1-C2-C20-N21 0°", "relative_energy_kj_per_mol": 11.5}

**O=C(NCCc1cnon1)C1CCCCC1**

{"conformer": "1", "shape": "O1-C2-N3-C4 5°; C2-N3-C4-C5 78°; N3-C4-C5-C6 64°; C4-C5-C6-C7 -179°; O1-C2-C11-C12 66°; C2 on C11 equatorial", "relative_energy_kj_per_mol": 0.0}
{"conformer": "2", "shape": "O1-C2-N3-C4 0°; C2-N3-C4-C5 61°; N3-C4-C5-C6 46°; C4-C5-C6-C7 -100°; O1-C2-C11-C12 53°; C2 on C11 equatorial", "relative_energy_kj_per_mol": 2.6}
{"conformer": "3", "shape": "O1-C2-N3-C4 2°; C2-N3-C4-C5 -61°; N3-C4-C5-C6 -46°; C4-C5-C6-C7 94°; O1-C2-C11-C12 65°; C2 on C11 equatorial", "relative_energy_kj_per_mol": 2.6}
{"conformer": "4", "shape": "O1-C2-N3-C4 12°; C2-N3-C4-C5 75°; N3-C4-C5-C6 65°; C4-C5-C6-C7 101°; O1-C2-C11-C12 47°; C2 on C11 equatorial", "relative_energy_kj_per_mol": 4.2}
{"conformer": "5", "shape": "O1-C2-N3-C4 0°; C2-N3-C4-C5 -76°; N3-C4-C5-C6 170°; C4-C5-C6-C7 -74°; O1-C2-C11-C12 61°; C2 on C11 equatorial", "relative_energy_kj_per_mol": 5.7}

**O=C(NCCc1csc(NO)c1)[C@@]12CCCC[C@H]1NCN2**

{"conformer": "1", "shape": "O1-C2-N3-C4 5°; C2-N3-C4-C5 116°; N3-C4-C5-C6 -51°; C4-C5-C6-C7 141°; S8-C9-N10-O11 -95°; C2 on C13 axial; N21 on C13 equatorial; N19 on C18 equatorial; hydrogen bond N3-H···N19 1.96 Å; hydrogen bond N21-H···O11 2.28 Å", "relative_energy_kj_per_mol": 0.0}
{"conformer": "2", "shape": "O1-C2-N3-C4 9°; C2-N3-C4-C5 115°; N3-C4-C5-C6 -60°; C4-C5-C6-C7 -24°; S8-C9-N10-O11 -168°; C2 on C13 axial; N21 on C13 equatorial; N19 on C18 equatorial; hydrogen bond N3-H···N19 1.96 Å", "relative_energy_kj_per_mol": 6.4}
{"conformer": "3", "shape": "O1-C2-N3-C4 4°; C2-N3-C4-C5 84°; N3-C4-C5-C6 64°; C4-C5-C6-C7 96°; S8-C9-N10-O11 -55°; C2 on C13 axial; N21 on C13 equatorial; N19 on C18 equatorial", "relative_energy_kj_per_mol": 7.8}
{"conformer": "4", "shape": "O1-C2-N3-C4 3°; C2-N3-C4-C5 78°; N3-C4-C5-C6 178°; C4-C5-C6-C7 104°; S8-C9-N10-O11 169°; C2 on C13 axial; N21 on C13 equatorial; N19 on C18 equatorial", "relative_energy_kj_per_mol": 10.9}
{"conformer": "5", "shape": "O1-C2-N3-C4 4°; C2-N3-C4-C5 76°; N3-C4-C5-C6 -179°; C4-C5-C6-C7 100°; S8-C9-N10-O11 -53°; C2 on C13 axial; N21 on C13 equatorial; N19 on C18 equatorial; hydrogen bond N3-H···N19 1.98 Å", "relative_energy_kj_per_mol": 17.5}

**O=C(NCN(CC(F)F)c1nnns1)c1ccccc1**

{"conformer": "1", "shape": "O1-C2-N3-C4 6°; C2-N3-C4-N5 73°; N3-C4-N5-C6 -105°; C4-N5-C6-C7 -91°; N5-C6-C7-F8 -60°", "relative_energy_kj_per_mol": 0.0}
{"conformer": "2", "shape": "O1-C2-N3-C4 2°; C2-N3-C4-N5 117°; N3-C4-N5-C6 95°; C4-N5-C6-C7 -89°; N5-C6-C7-F8 179°", "relative_energy_kj_per_mol": 5.7}
{"conformer": "3", "shape": "O1-C2-N3-C4 0°; C2-N3-C4-N5 115°; N3-C4-N5-C6 94°; C4-N5-C6-C7 -90°; N5-C6-C7-F8 63°", "relative_energy_kj_per_mol": 6.3}
{"conformer": "4", "shape": "O1-C2-N3-C4 -3°; C2-N3-C4-N5 -74°; N3-C4-N5-C6 104°; C4-N5-C6-C7 85°; N5-C6-C7-F8 57°", "relative_energy_kj_per_mol": 12.9}